Calculated isomers (gas phase, 298.15 K)

C5H9NO3 (±0.19 kcal/mol):

isomer                      enthalpy above the lowest of these (kcal/mol)
NC[C@@H]1C[C@H](O)C(=O)O1   0.0
NC[C@@H]1C[C@@H](O)C(=O)O1  0.1

C10H11N5O (±0.3 kcal/mol):

isomer                              enthalpy above the lowest of these (kcal/mol)
C[C@@H]1Cc2c(nnc3ncncc23)[C@H]1NO   0.0
C[C@@H]1Cc2c(nnc3ncncc23)[C@@H]1NO  0.6

C3H6O4 (±0.3 kcal/mol):

isomer        enthalpy above the lowest of these (kcal/mol)
COC(=O)C(O)O  0.0
COCC(=O)OO    67.4

C7H12OSSi (±0.2 kcal/mol):

isomer                             enthalpy above the lowest of these (kcal/mol)
C=C[C@@H]([SiH3])S/C=C\[C@H]1CO1   0.0
C=C[C@@H]([SiH3])S/C=C/[C@H]1CO1   0.4
C=C[C@@H]([SiH3])S/C=C\[C@@H]1CO1  0.7
C=C[C@@H]([SiH3])S/C=C/[C@@H]1CO1  0.8

C5H9F3N2O3S (±0.6 kcal/mol):

isomer                              enthalpy above the lowest of these (kcal/mol)
CC(=O)NCS(=O)(=O)NCC(F)(F)F         0.0
CS(=O)(=O)[C@@H](N)C(=O)NCC(F)(F)F  1.3
CS(=O)(=O)CNC(=O)[C@@H](N)C(F)(F)F  3.2

C14H18O3 (±0.3 kcal/mol):

isomer                               enthalpy above the lowest of these (kcal/mol)
COC(=O)[C@H]1CC[C@H](Oc2ccccc2)CC1   0.0
COC(=O)[C@H]1CC[C@@H](Oc2ccccc2)CC1  0.2

C8H11NO (±0.5 kcal/mol):

isomer                        enthalpy above the lowest of these (kcal/mol)
CC(=O)[C@@H]1CC[C@@H](C#N)C1  0.0
COc1ccc(CN)cc1                10.3
C=C[C@@H](C#CC)OC(C)=N        55.7

C12H14FN (±0.2 kcal/mol):

isomer                             enthalpy above the lowest of these (kcal/mol)
NC[C@@H]1C[C@H]1/C=C/c1ccc(F)cc1   0.0
NC[C@@H]1C[C@@H]1/C=C/c1ccc(F)cc1  0.3
NC[C@@H]1C[C@H]1/C=C\c1ccc(F)cc1   0.8
NC[C@@H]1C[C@@H]1/C=C\c1ccc(F)cc1  1.2